Calculated positions (Å), relaxed molecules. Atoms in no particular order

atom x y z
H1 2.656 -0.119 1.233
C2 1.220 1.258 2.104
C3 0.293 -1.446 -1.829
H4 -0.292 -2.371 -1.826
C5 -2.052 -0.337 -2.012
H6 3.332 1.355 1.964
H7 0.554 -0.048 0.666
H8 -2.413 -1.241 -2.482
H9 -1.760 -1.389 -0.114
H10 -2.497 0.578 -2.374
O11 1.239 -1.455 -0.754
H12 2.730 0.066 2.997
C13 2.570 0.587 2.055
H14 -2.930 1.184 0.377
O15 0.983 2.194 2.842
C16 -1.684 -0.401 -0.556
H17 -0.130 0.690 -1.677
H18 -1.196 2.046 1.858
H19 0.814 -1.368 -2.786
H20 1.848 -2.184 -0.881
C21 -1.012 1.224 1.184
C22 -1.945 0.738 0.356
N23 0.281 0.721 1.262
C24 -0.608 -0.279 -1.607

Bonds of each atom but hydrogen, with their lengths:
C2: C13 1.508, O15 1.215, N23 1.371
C3: H4 1.094, O11 1.432, H19 1.092, C24 1.491
C5: H8 1.081, H10 1.080, C16 1.503, C24 1.501
O11: C3 1.432, H20 0.958
C13: H1 1.087, C2 1.508, H6 1.086, H12 1.088
O15: C2 1.215
C16: C5 1.503, H9 1.085, C22 1.482, C24 1.509
C21: H18 1.079, C22 1.339, N23 1.390
C22: H14 1.081, C16 1.482, C21 1.339
N23: C2 1.371, H7 1.010, C21 1.390
C24: C3 1.491, C5 1.501, C16 1.509, H17 1.083

Double bonds: C2=O15, C21=C22

C21=C22 Z: N23 and C16 on the same side

SMILES: CC(=O)N/C=C\[C@H]1C[C@@H]1CO

Atoms in the order of the SMILES: C13, C2, O15, N23, C21, C22, C16, C5, C24, C3, O11

atom x y z
Br1 2.947 1.208 -2.912
C2 0.266 -1.207 0.637
C3 -1.165 0.586 -0.071
C4 -1.938 0.433 1.073
C5 -0.496 -1.376 1.788
H6 -1.424 1.350 -0.790
C7 -0.057 -0.230 -0.303
H8 -2.800 1.055 1.261
H9 -0.259 -2.133 2.520
H10 1.119 -1.851 0.469
H11 0.178 0.192 -2.404
C12 1.796 1.065 -1.352
C13 -1.585 -0.548 1.981
H14 1.340 -0.962 -1.757
C15 0.790 -0.048 -1.535
H16 2.460 0.913 -0.506
F17 -2.330 -0.707 3.086
F18 1.158 2.259 -1.186

Bonds of each atom but hydrogen, with their lengths:
Br1: C12 1.944
C2: C5 1.391, C7 1.394, H10 1.082
C3: C4 1.389, H6 1.081, C7 1.395
C4: C3 1.389, H8 1.079, C13 1.383
C5: C2 1.391, H9 1.079, C13 1.382
C7: C2 1.394, C3 1.395, C15 1.506
C12: Br1 1.944, C15 1.511, H16 1.086, F18 1.364
C13: C4 1.383, C5 1.382, F17 1.342
C15: C7 1.506, H11 1.090, C12 1.511, H14 1.090
F17: C13 1.342
F18: C12 1.364

Aromatic bonds: C2:C5, C2:C7, C3:C4, C3:C7, C4:C13, C5:C13

C12 [C@H]: H16, F18, Br1 anticlockwise seen from C15

SMILES: Fc1ccc(C[C@H](F)Br)cc1

Atoms in the order of the SMILES: F17, C13, C5, C2, C7, C15, C12, F18, Br1, C3, C4